## Computed geometry and vibrations (gas phase, Å, at the energy minimum)

### O=C(c1ccns1)[C@@H](O)c1cnc2cnccc2c1, C13H9N3O2S

Harmonic vibrations (cm^-1): 22, 31, 34, 72, 114, 136, 169, 179, 186, 244, 308, 346, 372, 400, 404, 442, 462, 483, 496, 535, 546, 586, 593, 624, 660, 671, 695, 782, 788, 800, 804, 827, 840, 850, 868, 911, 931, 940, 951, 967, 989, 995, 1010, 1057, 1062, 1136, 1164, 1185, 1210, 1227, 1251, 1260, 1268, 1308, 1321, 1341, 1352, 1396, 1413, 1432, 1440, 1444, 1478, 1521, 1544, 1608, 1640, 1669, 1729, 2992, 3157, 3170, 3177, 3183, 3200, 3214, 3244, 3693
Zero-point energy: 5.489 eV
Entropy at 298.15 K (vibrations below 60 cm^-1 counted as 60): 518.2 J/(mol K)
Rotational constants (GHz): 0.606, 0.241, 0.198

28
C13H9N3O2S
O 1.118 -0.980 3.414
C 1.234 -0.676 2.244
H -1.951 0.530 -5.030
C -3.222 0.642 -2.053
C -2.207 0.050 -1.259
C 2.969 2.593 2.051
H -0.061 -0.528 -3.837
C 1.828 0.618 1.856
H 1.693 -1.923 0.588
C 0.797 -1.677 1.173
H 0.893 -1.329 -1.555
C -1.034 -0.390 -1.902
H -1.636 -0.714 1.855
C -1.461 -0.614 0.789
N -3.130 0.804 -3.352
H 3.516 3.404 2.506
S 1.880 1.321 0.296
H -4.125 0.979 -1.560
H 2.591 1.252 3.783
C 2.479 1.459 2.731
O 0.290 -2.823 1.796
N -2.418 -0.067 0.084
C -1.991 0.377 -3.961
C -0.230 -1.079 0.247
H 0.422 -2.691 2.746
C -0.944 -0.210 -3.300
C -0.025 -0.975 -1.100
N 2.724 2.646 0.752

### O=C(c1ccoc1)[C@@H]1CSc2[nH]ncc21, C10H8N2O2S

Harmonic vibrations (cm^-1): 43, 52, 64, 101, 152, 186, 206, 228, 275, 327, 398, 468, 494, 517, 555, 585, 614, 635, 669, 682, 700, 761, 791, 825, 840, 879, 887, 888, 939, 959, 970, 1001, 1030, 1079, 1084, 1090, 1109, 1174, 1202, 1232, 1248, 1269, 1280, 1304, 1317, 1368, 1385, 1429, 1434, 1488, 1521, 1551, 1576, 1609, 1743, 3010, 3090, 3153, 3253, 3274, 3275, 3298, 3688
Zero-point energy: 4.603 eV
Entropy at 298.15 K (vibrations below 60 cm^-1 counted as 60): 464.7 J/(mol K)
Rotational constants (GHz): 1.065, 0.364, 0.297

23
C10H8N2O2S
H -0.307 3.084 -2.131
S -1.020 -1.348 3.219
N 2.550 -1.480 1.509
H 2.186 -0.601 -0.341
H -0.081 -1.233 -1.977
C 1.764 -0.903 0.602
O -1.224 2.061 0.384
H 2.123 -2.148 3.391
C 0.481 -1.310 2.340
H -2.762 -0.354 1.883
C -0.394 0.932 -1.489
C -0.927 -0.307 0.670
O 0.340 0.151 -3.445
H 0.588 1.936 -4.465
C 0.445 -0.769 1.079
C -0.073 -0.182 -2.206
C -0.159 2.045 -2.366
C 0.282 1.515 -3.526
H -1.405 -1.062 0.037
C -1.699 -0.157 1.993
H -1.557 0.849 2.378
N 1.739 -1.724 2.569
C -0.888 1.004 -0.108

### O=C(c1ccoc1)c1cccc2c1CC2, C13H10O2

Harmonic vibrations (cm^-1): 34, 63, 91, 130, 172, 186, 211, 233, 284, 375, 444, 464, 484, 534, 615, 616, 638, 646, 712, 741, 760, 780, 796, 814, 846, 866, 887, 888, 908, 934, 974, 993, 1026, 1045, 1062, 1075, 1095, 1106, 1162, 1185, 1189, 1203, 1212, 1232, 1242, 1265, 1276, 1346, 1364, 1425, 1465, 1466, 1487, 1509, 1550, 1608, 1629, 1653, 1706, 3068, 3079, 3120, 3137, 3181, 3193, 3203, 3274, 3287, 3298
Zero-point energy: 5.303 eV
Entropy at 298.15 K (vibrations below 60 cm^-1 counted as 60): 452.5 J/(mol K)
Rotational constants (GHz): 1.409, 0.372, 0.311

25
C13H10O2
C -2.010 0.967 2.964
O -3.741 0.935 1.549
C -0.133 0.326 1.313
H -2.780 0.383 -0.190
C -0.206 -1.919 -1.793
C -3.339 1.166 2.836
H 1.259 -2.059 -3.376
C 2.631 0.838 -0.557
H -1.505 -1.631 -0.120
O 0.756 0.689 2.064
C 3.052 0.178 -1.923
H 3.112 0.870 -2.761
C -0.589 -1.310 -0.596
H -4.115 1.457 3.518
C -2.639 0.575 0.857
H -0.847 -2.679 -2.217
H 2.459 1.912 -0.598
H 3.965 -0.414 -1.879
H 3.285 0.615 0.282
H -1.410 1.080 3.848
C 0.982 -1.578 -2.448
C 1.389 -0.023 -0.631
C 0.204 -0.331 0.021
C -1.541 0.569 1.666
C 1.760 -0.615 -1.830

### O=C(c1ccoc1CO)[C@@]12CCCCC[C@@H]1OCOC2, C15H20O5

Harmonic vibrations (cm^-1): 31, 49, 92, 101, 116, 126, 150, 157, 184, 197, 203, 206, 254, 292, 322, 338, 356, 366, 382, 410, 443, 453, 481, 520, 551, 590, 612, 622, 653, 675, 716, 748, 752, 766, 795, 806, 838, 871, 875, 904, 909, 932, 951, 971, 979, 982, 998, 1033, 1057, 1082, 1088, 1093, 1101, 1109, 1116, 1144, 1157, 1171, 1180, 1199, 1218, 1222, 1240, 1242, 1268, 1278, 1297, 1310, 1320, 1342, 1357, 1362, 1367, 1378, 1386, 1389, 1395, 1396, 1410, 1422, 1437, 1440, 1462, 1487, 1492, 1493, 1495, 1499, 1510, 1516, 1522, 1551, 1601, 1687, 2957, 2979, 3014, 3026, 3026, 3031, 3049, 3058, 3060, 3066, 3079, 3097, 3106, 3110, 3123, 3133, 3150, 3276, 3298, 3742
Zero-point energy: 9.263 eV
Entropy at 298.15 K (vibrations below 60 cm^-1 counted as 60): 552.4 J/(mol K)
Rotational constants (GHz): 0.552, 0.246, 0.233

40
C15H20O5
C 1.423 2.089 -3.254
C 0.887 0.417 -1.875
H -2.126 1.992 -0.305
O 1.110 -2.310 -3.609
H -1.409 -2.425 2.180
H -1.922 -0.011 2.966
C 0.614 -0.482 -0.742
C -1.353 -1.523 1.569
H 1.725 2.969 -3.790
H 2.640 -0.415 0.861
C 1.658 -0.330 3.222
H -0.498 1.555 1.821
O 1.011 1.037 -4.016
C 1.979 0.435 1.080
C 0.211 -1.241 -3.798
O 0.470 -1.682 -0.950
H 1.646 2.432 -1.139
H 2.298 -1.195 2.996
H 0.115 -1.080 -4.869
H 0.743 -1.930 1.433
H 2.337 1.300 0.529
C 1.365 1.776 -1.942
H -1.674 0.364 -0.706
H -1.585 -1.822 0.547
H -3.659 0.115 0.494
C 0.532 0.064 0.681
H -0.775 -1.483 -3.391
H -3.234 -1.045 2.479
C -1.774 1.057 0.134
O 2.071 0.763 2.449
C -0.396 1.286 0.769
H -3.274 1.374 1.642
C -2.364 -0.507 2.103
C 0.100 -1.068 1.639
H 1.746 -0.040 4.264
H 0.089 2.132 0.286
H 1.102 -2.476 -2.658
C -2.846 0.534 1.091
C 0.692 0.029 -3.178
O 0.324 -0.653 2.988

### O=C(c1ccoc1CO)[C@@]12CCCCC[C@H]1OCOC2, C15H20O5

Harmonic vibrations (cm^-1): 21, 40, 101, 105, 112, 132, 160, 171, 174, 187, 220, 244, 263, 282, 328, 348, 373, 391, 398, 404, 440, 470, 490, 518, 525, 558, 599, 619, 638, 658, 700, 742, 762, 776, 806, 815, 851, 869, 870, 910, 920, 942, 950, 955, 984, 995, 1008, 1042, 1070, 1078, 1082, 1086, 1095, 1111, 1117, 1140, 1157, 1175, 1180, 1194, 1217, 1221, 1240, 1253, 1269, 1285, 1293, 1305, 1326, 1335, 1361, 1363, 1378, 1382, 1383, 1390, 1397, 1402, 1414, 1426, 1437, 1440, 1464, 1481, 1493, 1494, 1500, 1500, 1504, 1512, 1524, 1548, 1604, 1676, 2954, 2967, 2986, 3015, 3020, 3025, 3026, 3038, 3047, 3069, 3078, 3081, 3089, 3100, 3115, 3121, 3143, 3288, 3321, 3743
Zero-point energy: 9.261 eV
Entropy at 298.15 K (vibrations below 60 cm^-1 counted as 60): 547.2 J/(mol K)
Rotational constants (GHz): 0.460, 0.330, 0.269

40
C15H20O5
H -2.008 0.488 2.816
H 1.053 -3.255 1.865
H -2.498 2.058 2.223
H -1.658 1.234 -0.108
H -0.276 -1.838 -4.368
O 1.411 1.593 -0.355
C 0.037 2.338 -2.790
C 0.897 0.481 -0.413
H 1.671 1.212 2.113
C -1.784 -0.841 0.476
C -2.151 0.629 0.659
C 1.033 -3.107 0.774
C -0.393 1.751 2.111
H -0.235 2.463 1.299
C -0.063 -1.162 -3.562
C -1.822 1.224 2.028
H 1.744 2.691 -2.024
H -0.518 -1.482 2.098
H -3.220 0.720 0.464
H -1.805 -1.090 -0.585
H 2.917 -0.494 0.816
H -2.536 -1.469 0.957
H 1.129 -4.055 0.254
O 1.315 2.935 -2.854
C 2.060 -1.093 1.116
O -0.227 0.164 -3.840
H 0.642 0.093 2.988
O -0.182 -2.543 0.388
C 0.750 -0.297 0.898
H 2.144 -1.313 2.188
H 0.558 -2.271 -1.803
C 0.348 -1.339 -2.288
O 2.111 -2.303 0.392
C -0.432 -1.288 1.020
H -0.522 2.706 -1.924
H -0.498 2.621 -3.694
C 0.465 -0.019 -1.727
C 0.107 0.850 -2.728
C 0.709 0.698 2.079
H -0.271 2.312 3.040

### O=C(c1ccsn1)[C@@H]1CCC[C@@H](Nc2nc[nH]n2)N1, C11H14N6OS

Harmonic vibrations (cm^-1): 26, 38, 54, 58, 73, 104, 137, 147, 170, 225, 268, 292, 300, 336, 354, 398, 448, 456, 464, 488, 500, 542, 566, 617, 656, 658, 672, 732, 756, 771, 778, 800, 816, 836, 856, 874, 880, 888, 899, 922, 934, 974, 983, 991, 998, 1027, 1072, 1077, 1089, 1095, 1131, 1148, 1175, 1181, 1197, 1235, 1262, 1280, 1288, 1300, 1321, 1353, 1362, 1366, 1373, 1389, 1407, 1428, 1450, 1469, 1487, 1492, 1496, 1506, 1522, 1530, 1571, 1612, 1749, 3023, 3037, 3049, 3077, 3082, 3094, 3096, 3114, 3242, 3258, 3268, 3496, 3615, 3695
Zero-point energy: 7.149 eV
Entropy at 298.15 K (vibrations below 60 cm^-1 counted as 60): 544.1 J/(mol K)
Rotational constants (GHz): 1.001, 0.144, 0.142

33
C11H14N6OS
H 2.089 0.690 -6.341
O -0.029 -1.250 -2.185
H -0.167 1.693 -1.049
N -2.426 0.806 3.978
N -1.514 0.405 3.045
H 1.177 -1.920 1.970
H -1.074 0.803 0.812
C 1.226 -0.036 -4.445
C -3.423 -0.080 4.060
H -0.319 -1.881 0.051
H -4.258 0.031 4.730
C -2.045 -0.737 2.628
C 0.908 -0.959 1.530
H 2.290 1.166 -0.830
H 1.067 -1.086 -4.621
H 2.932 -0.369 1.049
N 1.160 1.918 -3.176
N -1.475 -1.567 1.696
H 2.117 -1.255 -0.228
H 0.805 -0.235 2.339
C 0.907 0.619 -3.227
C -0.427 -1.106 0.807
S 1.795 2.398 -4.606
C 0.168 0.695 -0.767
C 0.300 -0.089 -2.057
H -2.285 1.658 4.485
N -0.848 0.113 0.103
H 1.476 1.594 0.668
C 1.554 0.823 -0.102
N -3.228 -1.076 3.222
C 1.973 -0.492 0.543
C 1.748 0.862 -5.334
H -2.175 -2.136 1.250